Calculated electron affinities of radicals (isolated molecules, 298.15 K, ±0.02 eV):

radical	anion	electron affinity (eV)
[NH]c1ccnc(F)c1	[NH-]c1ccnc(F)c1	2.558